# Reaction energies (computed, isolated molecules, 298.15 K, ±0.6 kcal/mol)

{"reaction": "OCN1CCOC(O)C1 = OCN1C=COCC1 + water (O)", "delta_h_kcal_per_mol": 12.1, "gibbs_energy_of_reaction_kcal_per_mol": 0.0, "log10_k": 0.0}
{"reaction": "OCN1CCOC(O)C1 = O=CN1CCOC(O)C1 + hydrogen ([H][H])", "delta_h_kcal_per_mol": 2.2, "gibbs_energy_of_reaction_kcal_per_mol": -6.7, "log10_k": 4.9}
{"reaction": "OCN1CCOCC1 + chlorine (ClCl) = OCN1CCOCC1Cl + hydrogen chloride (Cl)", "delta_h_kcal_per_mol": -35.3, "gibbs_energy_of_reaction_kcal_per_mol": -34.5, "log10_k": 25.3}
{"reaction": "OCN1CCOCC1 = O=CN1CCOCC1 + hydrogen ([H][H])", "delta_h_kcal_per_mol": 2.1, "gibbs_energy_of_reaction_kcal_per_mol": -6.8, "log10_k": 5.0}
{"reaction": "ON1CCOC(Br)C1 + hydrogen chloride (Cl) = ON1CCOC(Cl)C1 + hydrogen bromide (Br)", "delta_h_kcal_per_mol": -0.7, "gibbs_energy_of_reaction_kcal_per_mol": -0.6, "log10_k": 0.4}
{"reaction": "ON1CCOC(Br)C1 = ON1C=COCC1 + hydrogen bromide (Br)", "delta_h_kcal_per_mol": 14.3, "gibbs_energy_of_reaction_kcal_per_mol": 3.3, "log10_k": -2.4}